## Computed proton affinities of NC(O)C(=O)NCBr (isolated molecules, 298.15 K, machine-learned potential, ±1.9 kJ/mol)

ion formed,atom,proton affinity (kJ/mol)
[NH3+]C(O)C(=O)NCBr,N,876
NC(O)C(=[OH+])NCBr,O,874